Conformers (calculated, gas phase, atoms numbered as in the SMILES, hydrogens last, from a machine-learned potential, ±0.1 kcal/mol)

**C=C[C@H](S/C=C/CC(C)=O)[S@@](C)=O**

conformer: shape | energy above the lowest (kcal/mol)
1: C1-C2-C3-S4 -118°; C2-C3-S4-C5 -59°; C3-S4-C5-C6 99°; C5-C6-C7-C8 100°; C6-C7-C8-C9 -87° | 0.00
2: C1-C2-C3-S4 1°; C2-C3-S4-C5 165°; C3-S4-C5-C6 -84°; C5-C6-C7-C8 -102°; C6-C7-C8-C9 86° | 0.37
3: C1-C2-C3-S4 -10°; C2-C3-S4-C5 -68°; C3-S4-C5-C6 -144°; C5-C6-C7-C8 -111°; C6-C7-C8-C9 84° | 0.49
4: C1-C2-C3-S4 -114°; C2-C3-S4-C5 -50°; C3-S4-C5-C6 137°; C5-C6-C7-C8 117°; C6-C7-C8-C9 -81° | 0.50

**C=C[C@H](S/C=C\CC(C)=O)[S@](C)=O**

1: C1-C2-C3-S4 -121°; C2-C3-S4-C5 -63°; C3-S4-C5-C6 -107°; C5-C6-C7-C8 119°; C6-C7-C8-C9 -170° | 0.00
2: C1-C2-C3-S4 -5°; C2-C3-S4-C5 164°; C3-S4-C5-C6 157°; C5-C6-C7-C8 102°; C6-C7-C8-C9 -81° | 0.98
3: C1-C2-C3-S4 -153°; C2-C3-S4-C5 165°; C3-S4-C5-C6 125°; C5-C6-C7-C8 -87°; C6-C7-C8-C9 -50° | 1.28
4: C1-C2-C3-S4 -4°; C2-C3-S4-C5 175°; C3-S4-C5-C6 155°; C5-C6-C7-C8 -74°; C6-C7-C8-C9 174° | 1.40

**C[S@](=O)[C@@H](CO)OP(=O)(O)O**

1: C1-S2-C4-C5 -75°; S2-C4-C5-O6 71°; C4-C5-O6-H18 60°; S2-C4-O7-P8 97°; C4-O7-P8-O9 -169°; hydrogen bond O11-H···O3 1.63 Å | 0.00
2: C1-S2-C4-C5 -59°; S2-C4-C5-O6 -40°; C4-C5-O6-H18 -75°; S2-C4-O7-P8 92°; C4-O7-P8-O9 36°; hydrogen bond O11-H···O3 1.67 Å | 0.08
3: C1-S2-C4-C5 -67°; S2-C4-C5-O6 -170°; C4-C5-O6-H18 57°; S2-C4-O7-P8 95°; C4-O7-P8-O9 35°; hydrogen bond O11-H···O3 1.72 Å | 1.26
4: C1-S2-C4-C5 -62°; S2-C4-C5-O6 -47°; C4-C5-O6-H18 -171°; S2-C4-O7-P8 100°; C4-O7-P8-O9 -176°; hydrogen bond O10-H···O3 1.63 Å | 1.90
5: C1-S2-C4-C5 -86°; S2-C4-C5-O6 57°; C4-C5-O6-H18 166°; S2-C4-O7-P8 86°; C4-O7-P8-O9 164°; hydrogen bond O11-H···O3 1.62 Å | 2.22

**NC(=O)[C@]1(Nc2cncc(Cl)n2)CC[C@@H]2CS[C@@H]2C1**

1: H20-N1-C2-O3 -179°; N1-C2-C4-N5 -160°; C2-C4-N5-C6 -172°; C4-N5-C6-C7 170°; hydrogen bond N5-H···O3 1.96 Å | 0.00
2: H20-N1-C2-O3 178°; N1-C2-C4-N5 -173°; C2-C4-N5-C6 164°; C4-N5-C6-C7 -173°; hydrogen bond N5-H···O3 1.92 Å | 1.67
3: H20-N1-C2-O3 164°; N1-C2-C4-N5 -163°; C2-C4-N5-C6 57°; C4-N5-C6-C7 -163° | 2.42
4: H20-N1-C2-O3 -174°; N1-C2-C4-N5 -29°; C2-C4-N5-C6 -78°; C4-N5-C6-C7 29° | 2.48

**O=C(OC1CCNCC1)[C@H]1Cc2cscc2O1**

1: O1-C2-O3-C4 -6°; C2-O3-C4-C5 -81°; O1-C2-C10-C11 70°; O3 on C4 axial | 0.00
2: O1-C2-O3-C4 2°; C2-O3-C4-C5 80°; O1-C2-C10-C11 57°; O3 on C4 axial | 1.31
3: O1-C2-O3-C4 2°; C2-O3-C4-C5 -162°; O1-C2-C10-C11 -110°; O3 on C4 axial | 2.24
4: O1-C2-O3-C4 -1°; C2-O3-C4-C5 82°; O1-C2-C10-C11 83° | 6.77

**C=C[C@H](OC(=O)C[SiH3])C1CCC1**

1: C1-C2-C3-O4 -129°; C2-C3-O4-C5 141°; C3-O4-C5-O6 -3°; O4-C5-C7-Si8 -85°; C2-C3-C9-C10 -69° | 0.00
2: C1-C2-C3-O4 -127°; C2-C3-O4-C5 138°; C3-O4-C5-O6 1°; O4-C5-C7-Si8 90°; C2-C3-C9-C10 -68° | 0.35
3: C1-C2-C3-O4 7°; C2-C3-O4-C5 93°; C3-O4-C5-O6 0°; O4-C5-C7-Si8 95°; C2-C3-C9-C10 69° | 0.41